Conformers, computed (isolated molecules, atoms numbered as in the SMILES, hydrogens last, ±0.4 kJ/mol):

**C[Si](C)(C)c1cccc(CCC[C@H]2CC[C@H]3NCSC[C@H]3C2)c1**

conformer	shape	relative energy (kJ/mol)
1	C1-Si2-C5-C6 -72°; C8-C9-C10-C11 -119°; C9-C10-C11-C12 67°; C10-C11-C12-C13 -72°; C11-C12-C13-C14 178°	0.00
2	C1-Si2-C5-C6 -69°; C8-C9-C10-C11 -109°; C9-C10-C11-C12 60°; C10-C11-C12-C13 61°; C11-C12-C13-C14 61°	6.70
3	C1-Si2-C5-C6 -46°; C8-C9-C10-C11 89°; C9-C10-C11-C12 -179°; C10-C11-C12-C13 -175°; C11-C12-C13-C14 174°	7.84
4	C1-Si2-C5-C6 0°; C8-C9-C10-C11 -64°; C9-C10-C11-C12 -71°; C10-C11-C12-C13 69°; C11-C12-C13-C14 62°	7.89
5	C1-Si2-C5-C6 -66°; C8-C9-C10-C11 -86°; C9-C10-C11-C12 179°; C10-C11-C12-C13 59°; C11-C12-C13-C14 57°	8.21

**C[Si](C)(C)c1cccc(CCCCO)c1**

conformer	shape	relative energy (kJ/mol)
1	C1-Si2-C5-C6 -120°; C8-C9-C10-C11 -106°; C9-C10-C11-C12 63°; C10-C11-C12-C13 -180°; C11-C12-C13-O14 -63°	0.00
2	C1-Si2-C5-C6 177°; C8-C9-C10-C11 -106°; C9-C10-C11-C12 63°; C10-C11-C12-C13 179°; C11-C12-C13-O14 -63°	0.12
3	C1-Si2-C5-C6 -177°; C8-C9-C10-C11 -106°; C9-C10-C11-C12 63°; C10-C11-C12-C13 -176°; C11-C12-C13-O14 62°	0.46
4	C1-Si2-C5-C6 170°; C8-C9-C10-C11 -74°; C9-C10-C11-C12 -63°; C10-C11-C12-C13 -178°; C11-C12-C13-O14 61°	1.02
5	C1-Si2-C5-C6 127°; C8-C9-C10-C11 95°; C9-C10-C11-C12 -179°; C10-C11-C12-C13 -178°; C11-C12-C13-O14 64°	1.03

**C[Si](C)(C)c1cccc(Cc2nccnc2Cc2cn[nH]n2)c1**

conformer	shape	relative energy (kJ/mol)
1	C1-Si2-C5-C6 54°; C8-C9-C10-C11 -179°; C9-C10-C11-N12 -85°; N15-C16-C17-C18 108°; C16-C17-C18-C19 -65°	0.00
2	C1-Si2-C5-C6 -124°; C8-C9-C10-C11 57°; C9-C10-C11-N12 -107°; N15-C16-C17-C18 -103°; C16-C17-C18-C19 55°	2.32
3	C1-Si2-C5-C6 169°; C8-C9-C10-C11 57°; C9-C10-C11-N12 -106°; N15-C16-C17-C18 -105°; C16-C17-C18-C19 54°	3.02
4	C1-Si2-C5-C6 -172°; C8-C9-C10-C11 -127°; C9-C10-C11-N12 -103°; N15-C16-C17-C18 -99°; C16-C17-C18-C19 62°	4.33
5	C1-Si2-C5-C6 177°; C8-C9-C10-C11 44°; C9-C10-C11-N12 -122°; N15-C16-C17-C18 -120°; C16-C17-C18-C19 -154°	6.77

**C[Si](C)(C)c1cccc(Cl)c1OC(F)(F)F**

conformer	shape	relative energy (kJ/mol)
1	C1-Si2-C5-C6 40°; C9-C11-O12-C13 93°; C11-O12-C13-F14 -58°	0.00
2	C1-Si2-C5-C6 -103°; C9-C11-O12-C13 78°; C11-O12-C13-F14 125°	2.39
3	C1-Si2-C5-C6 11°; C9-C11-O12-C13 81°; C11-O12-C13-F14 135°	2.66

**C[Si](C)(C)c1cccc(/N=C/N[C@H](O)c2nnsc2B(O)O)c1**

conformer	shape	relative energy (kJ/mol)
1	C1-Si2-C5-C6 5°; C8-C9-N10-C11 -43°; N10-C11-N12-C13 5°; C11-N12-C13-O14 -58°; N12-C13-O14-H39 58°; hydrogen bond O14-H···N10 1.98 Å; hydrogen bond O21-H···O14 1.77 Å	0.00
2	C1-Si2-C5-C6 -56°; C8-C9-N10-C11 -47°; N10-C11-N12-C13 0°; C11-N12-C13-O14 -57°; N12-C13-O14-H39 59°; hydrogen bond O14-H···N10 2.02 Å; hydrogen bond O21-H···O14 1.80 Å	16.86
3	C1-Si2-C5-C6 -3°; C8-C9-N10-C11 -137°; N10-C11-N12-C13 -2°; C11-N12-C13-O14 -59°; N12-C13-O14-H39 63°; hydrogen bond O14-H···N10 2.13 Å	35.40
4	C1-Si2-C5-C6 16°; C8-C9-N10-C11 -45°; N10-C11-N12-C13 -4°; C11-N12-C13-O14 -59°; N12-C13-O14-H39 64°; hydrogen bond O14-H···N10 2.16 Å	37.99
5	C1-Si2-C5-C6 -70°; C8-C9-N10-C11 -47°; N10-C11-N12-C13 -159°; C11-N12-C13-O14 -151°; N12-C13-O14-H39 49°; hydrogen bond N12-H···O22 2.14 Å	60.32

**C[Si](C)(C)c1cccc(/N=C\N[C@H](O)c2nnsc2B(O)O)c1**

conformer	shape	relative energy (kJ/mol)
1	C1-Si2-C5-C6 58°; C8-C9-N10-C11 -111°; N10-C11-N12-C13 -162°; C11-N12-C13-O14 -141°; N12-C13-O14-H39 46°; hydrogen bond N12-H···O21 2.10 Å	0.00
2	C1-Si2-C5-C6 -63°; C8-C9-N10-C11 -123°; N10-C11-N12-C13 14°; C11-N12-C13-O14 175°; N12-C13-O14-H39 -81°; hydrogen bond O22-H···O14 2.06 Å	12.59
3	C1-Si2-C5-C6 -111°; C8-C9-N10-C11 -108°; N10-C11-N12-C13 14°; C11-N12-C13-O14 -176°; N12-C13-O14-H39 70°	12.87
4	C1-Si2-C5-C6 20°; C8-C9-N10-C11 -111°; N10-C11-N12-C13 -171°; C11-N12-C13-O14 -115°; N12-C13-O14-H39 45°	14.55
5	C1-Si2-C5-C6 -168°; C8-C9-N10-C11 -126°; N10-C11-N12-C13 19°; C11-N12-C13-O14 167°; N12-C13-O14-H39 79°	36.24